## Calculated enthalpies of homolysis of CS(=O)(=O)OCC(=O)O (gas phase, 298.15 K, ±0.5 kcal/mol)

bond: radicals formed; enthalpy of homolysis (kcal/mol)
- O-H: CS(=O)(=O)OCC([O])=O + hydrogen atom ([H]); 112.5
- C-O: CS(=O)(=O)OC[C]=O + hydroxyl radical ([OH]); 109.7
- C-H: [CH2]S(=O)(=O)OCC(=O)O + hydrogen atom ([H]); 104.8
- C-H: CS(=O)(=O)O[CH]C(=O)O + hydrogen atom ([H]); 95.2
- C-C: [CH2]OS(C)(=O)=O + O=[C]O; 90.7
- O-S: C[S](=O)=O + [O]CC(=O)O; 82.2
- C-O: CS([O])(=O)=O + [CH2]C(=O)O; 81.3
- C-S: methyl radical ([CH3]) + O=C(O)CO[S](=O)=O; 79.1